A distorted molecule, computed positions (Å) and forces (eV/Å, ±0.009). Atoms in the order of the SMILES, hydrogens last

**Cc1ccc([C@H]2C=C[C@H](C(F)F)C=C2)cc1**

Energy above the relaxed shape: 0.552 eV

Positions:
C1 -1.648 -4.334 -1.846
C2 -1.368 -2.993 -1.137
C3 -2.297 -2.460 -0.346
C4 -2.082 -1.224 0.290
C5 -0.850 -0.522 0.079
C6 -0.533 0.781 0.770
C7 0.622 0.657 1.683
C8 1.752 1.417 1.573
C9 1.963 2.492 0.555
C10 2.160 3.805 1.253
F11 2.471 4.784 0.344
F12 3.267 3.757 1.966
C13 0.784 2.585 -0.363
C14 -0.341 1.880 -0.275
C15 0.101 -1.152 -0.751
C16 -0.118 -2.361 -1.350
H17 -0.723 -4.902 -1.980
H18 -2.328 -4.919 -1.247
H19 -2.127 -4.133 -2.780
H20 -3.253 -2.936 -0.148
H21 -2.785 -0.774 0.961
H22 -1.400 1.065 1.349
H23 0.600 -0.081 2.454
H24 2.531 1.236 2.295
H25 2.835 2.341 0.001
H26 1.333 4.146 1.843
H27 0.820 3.358 -1.177
H28 -1.116 1.995 -0.995
H29 1.061 -0.634 -0.907
H30 0.597 -2.788 -1.983

Forces:
C1 0.632 0.866 1.017
C2 2.089 -2.371 -2.261
C3 -1.875 1.880 2.035
C4 2.104 0.882 -0.518
C5 -1.255 -1.783 -0.003
C6 -0.436 0.505 -1.012
C7 2.023 1.459 -0.434
C8 -1.232 -1.152 0.387
C9 -2.272 -0.096 0.764
C10 0.505 0.701 -1.367
F11 -0.785 0.131 -0.524
F12 1.236 -0.493 1.789
C13 -0.321 1.310 -1.453
C14 0.883 -0.898 1.094
C15 0.850 1.456 0.421
C16 -2.097 0.182 0.846
H17 -0.227 0.123 -0.155
H18 -0.196 -0.261 0.170
H19 -0.134 -0.056 -0.745
H20 0.176 -0.205 -0.205
H21 -0.481 -0.030 0.158
H22 -0.456 -0.038 0.301
H23 -0.182 -0.397 0.330
H24 0.231 0.070 0.024
H25 1.558 -0.355 -0.904
H26 -0.503 0.089 0.370
H27 0.213 -0.803 0.892
H28 -0.484 0.160 -0.348
H29 -0.462 -0.266 0.065
H30 0.898 -0.614 -0.733